# Effects of one substituent, computed (gas phase, 298.15 K, ±0.02 eV)

## Bond dissociation enthalpy

| substituent | molecule | product | bond dissociation enthalpy (eV) |
| --- | --- | --- | --- |
| methoxy | COc1cccc(NCF)c1 | COc1c[c]ccc1 + [NH]CF | 4.419 |
| mercapto | FCNc1cccc(S)c1 | [NH]CF + Sc1c[c]ccc1 | 4.422 |
| aminomethyl | NCc1cccc(NCF)c1 | NCc1c[c]ccc1 + [NH]CF | 4.426 |
| formyl | O=Cc1cccc(NCF)c1 | O=Cc1c[c]ccc1 + [NH]CF | 4.444 |
| trifluoromethyl | FCNc1cccc(C(F)(F)F)c1 | [NH]CF + FC(F)(F)c1c[c]ccc1 | 4.449 |

## Proton affinity

| substituent | molecule | product | proton affinity (eV) |
| --- | --- | --- | --- |
| fluoro | Fc1cccnc1 (3-fluoropyridine) | Fc1ccc[nH+]c1 | 9.354 |
| H | c1ccncc1 (pyridine) | c1cc[nH+]cc1 | 9.636 |
| cyclopropyl | c1cncc(C2CC2)c1 (3-cyclopropylpyridine) | c1c[nH+]cc(C2CC2)c1 | 9.861 |
| benzyl | c1ccc(Cc2cccnc2)cc1 (3-benzylpyridine) | c1ccc(Cc2ccc[nH+]c2)cc1 | 9.900 |
| tert-butyl | CC(C)(C)c1cccnc1 (3-tert-butylpyridine) | CC(C)(C)c1ccc[nH+]c1 | 9.906 |

| substituent | molecule | product | proton affinity (eV) |
| --- | --- | --- | --- |
| bromo | COCC(O)CBr | COCC([OH2+])CBr | 8.490 |
| H | COCC(C)O | COCC(C)[OH2+] | 8.578 |
| tert-butyl | COCC(O)CC(C)(C)C | COCC([OH2+])CC(C)(C)C | 8.788 |
| carboxy | COCC(O)CC(=O)O | COCC([OH2+])CC(=O)O | 9.010 |
| methylsulfonyloxy | COCC(O)COS(C)(=O)=O | COCC([OH2+])COS(C)(=O)=O | 9.036 |